Enthalpies of homolysis, computed (isolated molecules, 298.15 K, ±0.02 eV):

**CC(=O)OC(=O)CS(C)=O**

bond,radicals formed,enthalpy of homolysis (eV)
C-S,[CH2]C(=O)OC(C)=O + C[S]=O,2.151
C-S,CC(=O)OC(=O)C[S]=O + [CH3],2.443
C-C,CC(=O)O[C]=O + [CH2]S(C)=O,3.885
C-O,CC([O])=O + CS(=O)C[C]=O,3.971
C-O,C[C]=O + CS(=O)CC([O])=O,4.061
C-C,[CH3] + CS(=O)CC(=O)O[C]=O,4.100
C-H,CC(=O)OC(=O)[CH]S(C)=O + [H],4.191
C-H,[CH2]C(=O)OC(=O)CS(C)=O + [H],4.306
C-H,[CH2]S(=O)CC(=O)OC(C)=O + [H],4.424

**CC(=O)OC(=O)Cc1ccc(C#N)cc1**

bond,radicals formed,enthalpy of homolysis (eV)
C-C,CC(=O)O[C]=O + [CH2]c1ccc(C#N)cc1,3.319
C-H,CC(=O)OC(=O)[CH]c1ccc(C#N)cc1 + [H],3.692
C-O,CC([O])=O + N#Cc1ccc(C[C]=O)cc1,3.915
C-O,C[C]=O + N#Cc1ccc(CC([O])=O)cc1,3.950
C-C,[CH3] + N#Cc1ccc(CC(=O)O[C]=O)cc1,4.013
C-H,[CH2]C(=O)OC(=O)Cc1ccc(C#N)cc1 + [H],4.282
C-C,[CH2]C(=O)OC(C)=O + N#Cc1cc[c]cc1,4.282
C-H,CC(=O)OC(=O)Cc1[c]cc(C#N)cc1 + [H],4.927
C-H,CC(=O)OC(=O)Cc1c[c]c(C#N)cc1 + [H],4.973
C-C,CC(=O)OC(=O)Cc1cc[c]cc1 + [C]#N,5.784